Conformers (calculated, isolated molecules, atoms numbered as in the SMILES, hydrogens last, machine-learned potential, ±0.1 kcal/mol):

O[C@H]1C[C@@H]1C1CCC1:

conformer	shape	ΔE (kcal/mol)
1	H9-O1-C2-C3 74°; C3-C4-C5-C6 -163°	0.00
2	H9-O1-C2-C3 -146°; C3-C4-C5-C6 91°	0.04
3	H9-O1-C2-C3 75°; C3-C4-C5-C6 70°	0.39
4	H9-O1-C2-C3 -145°; C3-C4-C5-C6 -37°	0.54
5	H9-O1-C2-C3 -143°; C3-C4-C5-C6 -36°	0.64

CO[C@H]1CN(C(C)C)CCO1:

conformer	shape	ΔE (kcal/mol)
1	C1-O2-C3-C4 175°; C4-N5-C6-C7 -163°; O2 on C3 equatorial; C6 on N5 equatorial	0.00
2	C1-O2-C3-C4 173°; C4-N5-C6-C7 -180°; O2 on C3 axial; C6 on N5 equatorial	0.36
3	C1-O2-C3-C4 -62°; C4-N5-C6-C7 56°; O2 on C3 equatorial; C6 on N5 equatorial	2.57
4	C1-O2-C3-C4 -62°; C4-N5-C6-C7 -165°; O2 on C3 equatorial; C6 on N5 equatorial	2.58
5	C1-O2-C3-C4 93°; C4-N5-C6-C7 54°; O2 on C3 equatorial; C6 on N5 equatorial	3.73

C=C[C@]12CCCCC[C@H]1CCOC2:

conformer	shape	ΔE (kcal/mol)
1	C1-C2-C3-C4 -122°; C2 on C3 axial; C4 on C3 equatorial; C8 on C9 axial	0.00
2	C1-C2-C3-C4 -11°; C2 on C3 equatorial; C4 on C3 axial; C8 on C9 equatorial	0.12
3	C1-C2-C3-C4 145°; C2 on C3 equatorial; C4 on C3 axial; C8 on C9 equatorial	0.96
4	C1-C2-C3-C4 -119°; C2 on C3 equatorial; C4 on C3 axial; C8 on C9 equatorial	2.09
5	C1-C2-C3-C4 144°; C2 on C3 equatorial; C4 on C3 axial; C8 on C9 equatorial	2.32